## Bonds broken and formed, computed (gas phase, 298.15 K, bond dissociation enthalpies in kcal/mol, from a machine-learned potential, ±0.5 kcal/mol)

OCc1nc(-c2ccccc2)co1 + ClCl → Clc1ccccc1 + OCc1nc(Cl)co1: ΔH -13.1 kcal/mol
  broken: C-C in OCc1nc(-c2ccccc2)co1 126.3, Cl-Cl in ClCl 57.8
  formed: C-Cl in Clc1ccccc1 96.9, C-Cl in OCc1nc(Cl)co1 100.3

C[N+]([O-])=CBr + [H][H] → C=[N+](C)[O-] + Br: ΔH -16.0 kcal/mol
  broken: C-Br in C[N+]([O-])=CBr 81.5, H-H in [H][H] 104.1
  formed: C-H in C=[N+](C)[O-] 114.4, Br-H in Br 87.2